# Reaction enthalpies from bond strengths, computed (isolated molecules, 298.15 K, bond dissociation enthalpies in kcal/mol, ±0.5 kcal/mol)

CS(=O)(=O)CC=C=O + chlorine, ClCl -> O=C=CCl + CS(=O)(=O)CCl
Broken: C-C in CS(=O)(=O)CC=C=O 95.1, Cl-Cl in chlorine, ClCl 57.8
Formed: C-Cl in O=C=CCl 78.5, C-Cl in CS(=O)(=O)CCl 82.4
ΔH = 152.9 - 160.9 = -8.0 kcal/mol